Conformers, calculated (isolated molecules, atoms numbered as in the SMILES, hydrogens last, ±0.4 kJ/mol):

**FC(F)(F)O[C@@]12N[C@H](S)CC[C@@H]1CCO2**

| conformer | shape | ΔE (kJ/mol) |
| --- | --- | --- |
| 1 | F1-C2-O5-C6 -163°; C2-O5-C6-N7 -168°; N7-C8-S9-H18 -60°; O5 on C6 axial; O15 on C6 equatorial; S9 on C8 equatorial; C13 on C12 axial | 0.0 |
| 2 | F1-C2-O5-C6 79°; C2-O5-C6-N7 81°; N7-C8-S9-H18 162° | 5.3 |
| 3 | F1-C2-O5-C6 79°; C2-O5-C6-N7 -167°; N7-C8-S9-H18 81°; O5 on C6 axial; O15 on C6 equatorial; S9 on C8 equatorial; C13 on C12 axial | 5.5 |
| 4 | F1-C2-O5-C6 44°; C2-O5-C6-N7 153°; N7-C8-S9-H18 -56° | 8.8 |
| 5 | F1-C2-O5-C6 -44°; C2-O5-C6-N7 86°; N7-C8-S9-H18 -64° | 9.5 |

**FC(F)(F)O[C@@]12N[C@H](S)CC[C@H]1CCO2**

| conformer | shape | ΔE (kJ/mol) |
| --- | --- | --- |
| 1 | F1-C2-O5-C6 -43°; C2-O5-C6-N7 84°; N7-C8-S9-H18 -60°; O5 on C6 axial; O15 on C6 equatorial; S9 on C8 equatorial; C13 on C12 equatorial | 0.0 |
| 2 | F1-C2-O5-C6 79°; C2-O5-C6-N7 84°; N7-C8-S9-H18 152°; O5 on C6 axial; O15 on C6 equatorial; S9 on C8 equatorial; C13 on C12 equatorial | 6.0 |
| 3 | F1-C2-O5-C6 -42°; C2-O5-C6-N7 83°; N7-C8-S9-H18 82°; O5 on C6 axial; O15 on C6 equatorial; S9 on C8 equatorial; C13 on C12 equatorial | 6.3 |
| 4 | F1-C2-O5-C6 158°; C2-O5-C6-N7 54°; N7-C8-S9-H18 60°; O5 on C6 axial; O15 on C6 equatorial; S9 on C8 equatorial; C13 on C12 equatorial | 15.5 |
| 5 | F1-C2-O5-C6 78°; C2-O5-C6-N7 86°; N7-C8-S9-H18 -83°; O5 on C6 axial; O15 on C6 equatorial; S9 on C8 equatorial; C13 on C12 equatorial | 21.0 |

**FC(F)(F)O[C@@H]1[C@@H](COc2ccccc2)C[C@@H]2CCCC[C@H]21**

| conformer | shape | ΔE (kJ/mol) |
| --- | --- | --- |
| 1 | F1-C2-O5-C6 179°; C2-O5-C6-C7 -92°; C6-C7-C8-O9 -179°; C7-C8-O9-C10 -176°; C8-O9-C10-C11 175°; C16 on C17 equatorial; C6 on C22 equatorial | 0.0 |
| 2 | F1-C2-O5-C6 59°; C2-O5-C6-C7 -107°; C6-C7-C8-O9 -178°; C7-C8-O9-C10 -178°; C8-O9-C10-C11 178°; C16 on C17 equatorial; C6 on C22 equatorial | 0.0 |
| 3 | F1-C2-O5-C6 41°; C2-O5-C6-C7 -173°; C6-C7-C8-O9 64°; C7-C8-O9-C10 179°; C8-O9-C10-C11 2°; C16 on C17 equatorial; C6 on C22 equatorial | 1.3 |
| 4 | F1-C2-O5-C6 178°; C2-O5-C6-C7 -95°; C6-C7-C8-O9 57°; C7-C8-O9-C10 99°; C8-O9-C10-C11 -169°; C16 on C17 equatorial; C6 on C22 equatorial | 6.2 |
| 5 | F1-C2-O5-C6 -44°; C2-O5-C6-C7 82°; C6-C7-C8-O9 -58°; C7-C8-O9-C10 176°; C8-O9-C10-C11 3°; C16 on C17 equatorial; C6 on C22 equatorial | 11.5 |

**FC(F)(F)O[C@@H]1[C@@H](COc2ccccc2)C[C@H]2CCCC[C@H]21**

| conformer | shape | ΔE (kJ/mol) |
| --- | --- | --- |
| 1 | F1-C2-O5-C6 -179°; C2-O5-C6-C7 -120°; C6-C7-C8-O9 60°; C7-C8-O9-C10 -177°; C8-O9-C10-C11 178°; C16 on C17 equatorial; C6 on C22 axial | 0.0 |
| 2 | F1-C2-O5-C6 61°; C2-O5-C6-C7 -121°; C6-C7-C8-O9 -179°; C7-C8-O9-C10 -180°; C8-O9-C10-C11 0°; C16 on C17 equatorial; C6 on C22 axial | 5.9 |
| 3 | F1-C2-O5-C6 62°; C2-O5-C6-C7 -124°; C6-C7-C8-O9 59°; C7-C8-O9-C10 -178°; C8-O9-C10-C11 178° | 16.7 |
| 4 | F1-C2-O5-C6 -60°; C2-O5-C6-C7 -125°; C6-C7-C8-O9 179°; C7-C8-O9-C10 -179°; C8-O9-C10-C11 180° | 18.0 |
| 5 | F1-C2-O5-C6 33°; C2-O5-C6-C7 -162°; C6-C7-C8-O9 -51°; C7-C8-O9-C10 -73°; C8-O9-C10-C11 169°; C16 on C17 equatorial; C6 on C22 axial | 19.0 |

**FC(F)(F)O[C@@H]1[C@H](COc2ccccc2)C[C@@H]2CCCC[C@@H]21**

| conformer | shape | ΔE (kJ/mol) |
| --- | --- | --- |
| 1 | F1-C2-O5-C6 -177°; C2-O5-C6-C7 -126°; C6-C7-C8-O9 68°; C7-C8-O9-C10 -175°; C8-O9-C10-C11 177°; C16 on C17 equatorial; C6 on C22 axial | 0.0 |
| 2 | F1-C2-O5-C6 -55°; C2-O5-C6-C7 -146°; C6-C7-C8-O9 -179°; C7-C8-O9-C10 180°; C8-O9-C10-C11 -1°; C16 on C17 axial; C6 on C22 equatorial | 0.2 |
| 3 | F1-C2-O5-C6 -62°; C2-O5-C6-C7 -106°; C6-C7-C8-O9 -68°; C7-C8-O9-C10 179°; C8-O9-C10-C11 -180°; C16 on C17 axial; C6 on C22 equatorial | 1.6 |
| 4 | F1-C2-O5-C6 -178°; C2-O5-C6-C7 -139°; C6-C7-C8-O9 70°; C7-C8-O9-C10 -174°; C8-O9-C10-C11 173°; C16 on C17 axial; C6 on C22 equatorial | 3.1 |
| 5 | F1-C2-O5-C6 64°; C2-O5-C6-C7 -141°; C6-C7-C8-O9 69°; C7-C8-O9-C10 -174°; C8-O9-C10-C11 -5°; C16 on C17 axial; C6 on C22 equatorial | 3.2 |

**FC(F)(F)O[C@@H]1[C@@H](COC2CCCCCC2)CC[C@@H]1S**

| conformer | shape | ΔE (kJ/mol) |
| --- | --- | --- |
| 1 | F1-C2-O5-C6 -56°; C2-O5-C6-C7 -139°; C6-C7-C8-O9 60°; C7-C8-O9-C10 -163°; C8-O9-C10-C11 168° | 0.0 |
| 2 | F1-C2-O5-C6 -176°; C2-O5-C6-C7 -147°; C6-C7-C8-O9 62°; C7-C8-O9-C10 -171°; C8-O9-C10-C11 -61° | 6.4 |
| 3 | F1-C2-O5-C6 62°; C2-O5-C6-C7 -150°; C6-C7-C8-O9 -62°; C7-C8-O9-C10 176°; C8-O9-C10-C11 162° | 6.7 |
| 4 | F1-C2-O5-C6 64°; C2-O5-C6-C7 -146°; C6-C7-C8-O9 -178°; C7-C8-O9-C10 170°; C8-O9-C10-C11 157° | 8.7 |
| 5 | F1-C2-O5-C6 177°; C2-O5-C6-C7 -107°; C6-C7-C8-O9 178°; C7-C8-O9-C10 -178°; C8-O9-C10-C11 155° | 13.3 |